Computed reaction enthalpies from bond strengths (gas phase, 298.15 K, bond dissociation enthalpies in kcal/mol, ±0.6 kcal/mol):

CC(=O)OCCCCCC(C)C + methane, C → CCCOC(C)=O + CCCC(C)C: ΔH 2.8 kcal/mol
  broken: C-C in CC(=O)OCCCCCC(C)C 90.2, C-H in methane, C 104.7
  formed: C-C in CCCOC(C)=O 90.8, C-H in CCCC(C)C 101.3

C#Cc1ccc2c(N(C)C)c[nH]c2c1 + methane, C → trimethylamine, CN(C)C + C#Cc1ccc2cc[nH]c2c1: ΔH 5.7 kcal/mol
  broken: N-C in C#Cc1ccc2c(N(C)C)c[nH]c2c1 99.8, C-H in methane, C 104.7
  formed: N-C in trimethylamine, CN(C)C 78.8, C-H in C#Cc1ccc2cc[nH]c2c1 120.0

FC(F)(F)c1ccc(C2C=CCCC2CCl)cc1 + bromine, BrBr → FC(F)(F)c1ccc(C2C=CCCC2Br)cc1 + ClCBr: ΔH -1.0 kcal/mol
  broken: C-C in FC(F)(F)c1ccc(C2C=CCCC2CCl)cc1 89.4, Br-Br in bromine, BrBr 46.0
  formed: C-Br in FC(F)(F)c1ccc(C2C=CCCC2Br)cc1 71.8, C-Br in ClCBr 64.6